**Calculated geometry (gas phase, Å, at the energy minimum)**

COC(=O)CC(C)(C)c1nncc2cc(Cl)cnc12, C13H14ClN3O2

Rotational constants (GHz): 0.555, 0.216, 0.200

33
C13H14ClN3O2
N -0.4704 1.9847 0.4319
C -1.2885 3.0057 0.3281
C -3.2103 1.7468 1.0357
H -3.8036 -0.8092 1.8512
H 1.2670 1.1766 -0.8934
H 0.2888 -2.8509 -3.1542
O -0.3853 -0.6752 -1.9266
C 2.0611 0.5510 1.6032
C -2.7665 -0.6372 1.5881
N -0.6505 -1.5181 1.3762
C 0.8187 -0.6508 -1.8396
C -0.1623 -0.3759 0.9536
H 3.1315 0.5214 1.3967
H -4.2620 1.6562 1.2690
O 1.6272 -1.3439 -2.6566
C -2.3423 0.6439 1.1521
C -0.9875 0.7956 0.8362
N -1.9670 -1.6583 1.7094
H 2.6492 0.0700 -1.0169
C 1.5822 0.1390 -0.8132
C 1.3266 -0.3719 0.6226
H 1.9047 0.2097 2.6267
H 1.4102 -2.4823 0.0809
H 1.8008 -2.1598 1.7586
H 1.7188 -2.6316 -4.2030
H -0.8703 3.9502 0.0029
H 1.7171 1.5786 1.5162
H 2.9678 -1.7421 0.4896
C -2.6697 2.9304 0.6169
Cl -3.6328 4.3467 0.4354
H 0.3469 -1.4901 -4.2854
C 1.9085 -1.7794 0.7463
C 0.9418 -2.1297 -3.6386

C=CO[C@H](Br)/C=C/C(F)(F)F, C6H6BrF3O

Rotational constants (GHz): 1.339, 0.361, 0.306

17
C6H6BrF3O
Br 0.7708 -0.9890 2.3241
F 0.8415 -2.5268 -2.9448
C 0.1778 2.3963 2.2814
C -0.2818 -1.9652 -2.4810
F -0.9027 -1.4138 -3.5326
C -0.1547 -0.0273 0.8523
H 1.2282 2.9005 0.5117
C 0.0206 -0.9388 -1.4434
H -0.3332 1.6573 2.8768
H -1.0640 0.3410 1.3246
C 0.6819 2.1602 1.0746
F -1.0625 -2.9487 -2.0286
H 0.6389 -0.1161 -1.7695
H 0.3135 3.3809 2.6983
H -1.0501 -1.8722 0.1044
O 0.6140 0.9970 0.3531
C -0.4384 -1.0353 -0.2013

C=CN(C(=O)CB(O)O)[C@]1(NC)OCSC[C@H]1/C=N\O, C10H18BN3O5S

Rotational constants (GHz): 0.523, 0.197, 0.178

38
C10H18BN3O5S
S -3.1985 0.3906 -2.4156
O -1.6942 1.2196 -0.3300
C -0.5736 0.3988 -0.6372
H 0.7070 0.8779 3.4426
C -0.0609 -2.0129 -1.3504
C -1.6955 -0.7726 2.1640
C -1.7110 -0.6107 -2.6485
H -3.1979 2.3317 -1.0685
C -2.4051 1.6990 -1.4568
H -2.1424 -1.5885 2.7127
C 1.5349 0.5458 -1.9402
H -0.1316 -1.9501 1.3763
H 1.3569 -0.2207 -2.6925
O 3.3311 2.2241 2.4078
H 4.3702 0.9378 4.1554
H 0.9983 -1.8275 -1.2510
H 2.1318 1.3265 -2.4047
H -2.0376 -1.5402 -3.1070
H 2.6900 2.5301 1.7451
H 2.1251 0.1116 -1.1249
C 0.8364 0.9647 1.3423
H 0.4958 2.0053 -1.0105
H -2.1649 0.1998 2.1986
B 2.8266 1.1259 3.0126
O 1.1347 2.0649 0.8770
H -1.7825 -4.4142 -1.6445
C -1.0779 -0.9087 -1.2843
N -0.3394 -3.2535 -1.4806
H 1.4025 -0.5615 2.7720
H -1.0131 -0.1017 -3.3101
H -1.7452 2.2701 -2.1045
N 0.0157 0.0817 0.6877
O -1.7230 -3.4583 -1.5814
O 3.5379 0.4906 3.9866
N 0.2848 1.1484 -1.5046
C -0.5970 -0.9748 1.4459
C 1.3975 0.5217 2.6705
H -1.8861 -1.2708 -0.6495

C=CN(C(=O)CB(O)O)[C@]1(NC)OCSC[C@@H]1/C=N\O, C10H18BN3O5S

Rotational constants (GHz): 0.496, 0.249, 0.208

38
C10H18BN3O5S
H -1.3079 -1.9717 0.8000
N 0.5209 0.3259 -0.3685
N -0.0457 -1.8647 -1.2726
H 0.3145 -2.4131 -0.5049
C 2.5518 0.8202 0.9285
C -2.9668 -0.7928 0.1045
C -1.4886 -0.9501 0.4807
H 1.2442 -2.6900 -2.6718
C 0.4724 2.1515 -1.9997
H -3.5886 -1.2161 0.8914
H 2.9068 1.4042 0.0806
C 0.9740 -1.7050 -2.2996
C -0.5615 -0.6431 -0.7438
H 0.5725 -1.1271 -3.1308
C -2.2015 -0.7666 -2.4642
H 0.4084 1.4927 -2.8504
H -2.7427 -0.0649 -3.0921
B 2.2223 1.8177 2.1208
O -1.2973 0.0344 -1.7356
H 0.4621 3.2176 -2.1683
C -1.2258 -0.0202 1.6218
H -0.7090 -1.7649 3.9755
H 0.6790 0.8902 3.0011
N -0.9684 -0.3239 2.8347
O 1.2468 1.6697 3.0506
H -3.2277 0.2591 -0.0071
H 0.5964 2.3964 0.0722
C 0.5302 1.6947 -0.7516
S -3.3766 -1.6824 -1.4029
H -1.6827 -1.5061 -3.0709
H 3.3764 0.1920 1.2699
H -1.2617 1.0497 1.4464
H 2.8005 3.4485 2.9764
O -0.9620 -1.7013 3.0518
O 3.0234 2.9174 2.2083
H 1.8788 -1.2034 -1.9430
O 1.3803 -1.2494 1.0214
C 1.4528 -0.1253 0.5412

N#CCCC(=O)/C=C/B(O)O, C6H8BNO3

Rotational constants (GHz): 2.211, 0.399, 0.340

19
C6H8BNO3
H -0.0835 2.1021 1.0787
H -3.4775 0.8184 -1.6055
C -1.2176 0.8943 -0.2289
H -3.0930 3.6422 0.1283
H -1.2468 -0.0571 -0.7525
N 2.3014 -4.1430 -0.9132
C 1.0065 0.2612 0.7372
B -2.3997 1.9095 -0.3842
H 2.3634 -2.0322 1.4292
H 0.9469 -0.9123 -1.0480
O -2.3273 3.0863 0.2867
C -0.1515 1.1647 0.5398
O -3.4934 1.6659 -1.1624
C 2.3150 -3.1372 -0.3432
C 1.0241 -1.0772 0.0279
H 0.1400 -1.6479 0.3164
H 3.1737 -1.2799 0.0775
O 1.9260 0.5966 1.4581
C 2.2933 -1.8545 0.3580

N#CCCC(=O)/C=C\B(O)O, C6H8BNO3

Rotational constants (GHz): 2.184, 0.546, 0.482

19
C6H8BNO3
H 1.8157 -0.9537 1.3313
C -1.9212 2.2445 -0.0365
H -1.0790 -2.6486 -0.2039
C 0.4740 0.4311 -0.3324
N -2.9756 1.8451 0.2180
H 1.1533 2.0717 -1.4825
C -0.5776 2.7048 -0.3914
H -0.3642 1.3779 -2.0881
H -1.2763 -0.5395 -1.1432
C -0.2950 -1.9465 0.0638
O 1.8226 -1.8889 1.5955
C -0.4293 -0.7274 -0.4940
B 0.8016 -2.5575 1.0247
O 0.6408 -3.8904 1.2659
C 0.1942 1.6473 -1.1937
H 1.3223 -4.2209 1.8553
O 1.3995 0.4884 0.4640
H -0.6721 3.6191 -0.9744
H -0.0337 2.9436 0.5216